Computed isomers (isolated molecules, 298.15 K, ±0.2 kcal/mol)

**C11H16N4O2**

isomer,enthalpy above the lowest of these (kcal/mol)
O=C(Nc1ncon1)[C@@H]1NCC[C@H]2CCC[C@@H]21,2.2
O=C(Nc1ncon1)[C@@H]1NCC[C@@H]2CCC[C@H]21,1.5
O=C(Nc1ncon1)[C@@H]1NCC[C@H]2CCC[C@H]21,0.4
O=C(Nc1ncon1)[C@@H]1NCC[C@@H]2CCC[C@@H]21,0.0

**C3H6O**

isomer,enthalpy above the lowest of these (kcal/mol)
C1COC1,32.9
C[C@@H]1CO1,29.4
OC1CC1 (hydroxycyclopropane),27.7
C=C(C)O,11.3
CC(C)=O (acetone),0.0

**C10H14O2**

isomer,enthalpy above the lowest of these (kcal/mol)
C#C[C@@H]1C[C@H]1C[C@@H]1OCO[C@@H]1C,2.0
C#C[C@@H]1C[C@@H]1C[C@H]1OCO[C@H]1C,1.7
C#C[C@@H]1C[C@H]1C[C@@H]1OCO[C@H]1C,0.8
C#C[C@@H]1C[C@@H]1C[C@@H]1OCO[C@H]1C,0.0